Computed bond strengths of COC(CN)(CBr)OC (isolated molecules, 298.15 K, some bonds left out, ±0.02 eV)

{"bond": "N-H", "radicals_formed": "COC(C[NH])(CBr)OC + [H]", "bond_dissociation_enthalpy_ev": 4.375}
{"bond": "C-H", "radicals_formed": "COC([CH]Br)(CN)OC + [H]", "bond_dissociation_enthalpy_ev": 4.317}
{"bond": "C-H", "radicals_formed": "[CH2]OC(CN)(CBr)OC + [H]", "bond_dissociation_enthalpy_ev": 4.146}
{"bond": "C-H", "radicals_formed": "COC([CH]N)(CBr)OC + [H]", "bond_dissociation_enthalpy_ev": 4.000}
{"bond": "C-N", "radicals_formed": "[CH2]C(CBr)(OC)OC + [NH2]", "bond_dissociation_enthalpy_ev": 3.739}
{"bond": "C-C", "radicals_formed": "CO[C](CN)OC + [CH2]Br", "bond_dissociation_enthalpy_ev": 3.715}
{"bond": "C-Br", "radicals_formed": "[CH2]C(CN)(OC)OC + [Br]", "bond_dissociation_enthalpy_ev": 3.023}